## Tautomeric equilibria (computed, isolated molecules, 298.15 K, ±0.02 eV)

{"tautomer_a": "COC(=O)c1nc2ccccc2[nH]1", "tautomer_b": "COC(=O)C1N=c2ccccc2=N1", "delta_h_a_to_b_ev": 1.503, "delta_g_a_to_b_ev": 1.488, "b_at_equilibrium": "<1"}
{"tautomer_a": "COC(=O)c1nc2ccccc2[nH]1", "tautomer_b": "COC(O)=C1N=c2ccccc2=N1", "delta_h_a_to_b_ev": 1.223, "delta_g_a_to_b_ev": 1.250, "b_at_equilibrium": "<1"}
{"tautomer_a": "C=C(C=CN)N(C)C", "tautomer_b": "C=C(CC=N)N(C)C", "delta_h_a_to_b_ev": 0.099, "delta_g_a_to_b_ev": 0.071, "b_at_equilibrium": 6}
{"tautomer_a": "COP(=O)(OC)OCCOC(C)=O", "tautomer_b": "C=C(O)OCCOP(=O)(OC)OC", "delta_h_a_to_b_ev": 1.079, "delta_g_a_to_b_ev": 1.117, "b_at_equilibrium": "<1"}
{"tautomer_a": "C=CC(NC=CCC)c1cccs1", "tautomer_b": "C=CC(N=CCCC)c1cccs1", "delta_h_a_to_b_ev": -0.194, "delta_g_a_to_b_ev": -0.206, "b_at_equilibrium": ">99"}
{"tautomer_a": "CNC(=O)C(N)F", "tautomer_b": "CN=C(O)C(N)F", "delta_h_a_to_b_ev": 0.643, "delta_g_a_to_b_ev": 0.653, "b_at_equilibrium": "<1"}
{"tautomer_a": "CNC(=O)C(N)F", "tautomer_b": "CNC(O)C(=N)F", "delta_h_a_to_b_ev": 0.902, "delta_g_a_to_b_ev": 0.941, "b_at_equilibrium": "<1"}
{"tautomer_a": "CNC(=O)C(N)F", "tautomer_b": "CNC(O)=C(N)F", "delta_h_a_to_b_ev": 1.331, "delta_g_a_to_b_ev": 1.345, "b_at_equilibrium": "<1"}